Computed heats of reaction (gas phase, 298.15 K, ±1.8 to 4 kJ/mol)

| reaction | ΔH (kJ/mol) | ΔG (kJ/mol) |
| --- | --- | --- |
| CCCNc1cccc(Cc2ccccc2)c1 + ClCl → CCC(Cl)Nc1cccc(Cc2ccccc2)c1 + Cl | -146 | -141 |
| CCCNc1cccc(Cc2ccccc2)c1 + O[N+](=O)[O-] → CCCNc1cc(Cc2ccccc2)cc([N+](=O)[O-])c1 + O | -134 | -125 |
| C=CCOC=CS(C)(=O)=O + C → C=CC + COC=CS(C)(=O)=O | 15 | 7 |
| C=CCOC=CS(C)(=O)=O + O → C=CCOC(O)CS(C)(=O)=O | -59 | -9 |
| NCOCC(F)(F)F + C → CC(F)(F)F + COCN | 1 | -4 |
| NCOCC(F)(F)F + ClCl → NCOC(Cl)C(F)(F)F + Cl | -123 | -120 |
| SC1CS1 + ClCl → SC1SC1Cl + Cl | -113 | -111 |
| SC1CS1 + ClCl → SC1(Cl)CS1 + Cl | -106 | -103 |
| C=CC(CC(C=C)c1ccco1)B(O)O + Br → C=CC(CC(CCBr)c1ccco1)B(O)O | -73 | -24 |
| C=CC(CC(C=C)c1ccco1)B(O)O + C=CC=C → C=CC(CC(B(O)O)C1CC=CCC1)c1ccco1 | -150 | -85 |
| CC(=O)Oc1nccc(C(F)(F)F)n1 + O[N+](=O)[O-] → CC(=O)Oc1ncc([N+](=O)[O-])c(C(F)(F)F)n1 + O | -73 | -66 |
| CC(=O)Oc1nccc(C(F)(F)F)n1 + O → CC(=O)O + Oc1nccc(C(F)(F)F)n1 | -34 | -39 |